Enthalpies of isomers, computed (gas phase, 298.15 K)

C9H9NO2S (±0.6 kcal/mol):

| isomer | relative enthalpy (kcal/mol) |
| --- | --- |
| Nc1ccc(C(=S)CC(=O)O)cc1 | 0.0 |
| NC(=O)CC(=S)Oc1ccccc1 | 6.8 |
| CC(=O)O[C@H](C#N)Cc1cccs1 | 13.8 |
| CC(=O)OCC(=S)c1ccncc1 | 18.1 |
| CC(=O)NCC(=C=O)c1cccs1 | 22.0 |
| O=S1(=O)CCC=C1c1ccncc1 | 29.4 |
| C[S@](=O)C(=C=O)Cc1ccncc1 | 50.4 |
| O=[N+]([O-])C1=CCC[C@H]1c1cccs1 | 83.9 |

C13H14S (±0.2 kcal/mol):

| isomer | relative enthalpy (kcal/mol) |
| --- | --- |
| C#CC[C@H]1C=CCC[C@@H]1c1cccs1 | 0.0 |
| C#CC[C@H]1C=CCC[C@H]1c1cccs1 | 1.6 |

C11H8N2O (±0.6 kcal/mol):

| isomer | relative enthalpy (kcal/mol) |
| --- | --- |
| N#Cc1ccc(-c2ccc(O)[nH]2)cc1 | 0.0 |
| C#Cc1cccc2cc(C(N)=O)[nH]c12 | 7.3 |
| N#Cc1ccc(Oc2ccccc2)[nH]1 | 12.9 |
| N#CCc1ncccc1-c1ccco1 | 13.3 |
| N#CCc1cccnc1-c1ccco1 | 13.7 |

C14H18O (±0.2 kcal/mol):

| isomer | relative enthalpy (kcal/mol) |
| --- | --- |
| OCC/C=C(\Cc1ccccc1)C1CC1 | 0.0 |
| OCC/C=C(/Cc1ccccc1)C1CC1 | 1.8 |